Bond strengths, computed (isolated molecules, 298.15 K, from a machine-learned potential, ±0.02 eV):

Cn1ncc(C(=O)O)n1

bond: radicals formed; bond dissociation enthalpy (eV)
C-H: [CH2]n1ncc(C(=O)O)n1 + hydrogen atom, [H]; 4.141
C-N: methyl radical, [CH3] + O=C(O)C1=N[N]N=C1; 4.419
C-O: Cn1ncc([C]=O)n1 + hydroxyl radical, [OH]; 4.734
O-H: Cn1ncc(C([O])=O)n1 + hydrogen atom, [H]; 4.789
C-C: Cn1n[c]cn1 + O=[C]O; 4.835
C-H: Cn1n[c]c(C(=O)O)n1 + hydrogen atom, [H]; 5.255

CC(=O)CN(C)C(C)=O

C-C: acetyl radical, C[C]=O + [CH2]N(C)C(C)=O; 3.281
C-N: [CH2]C(C)=O + C[N]C(C)=O; 3.659
C-H: CC(=O)[CH]N(C)C(C)=O + hydrogen atom, [H]; 3.664
C-C: methyl radical, [CH3] + CC(=O)N(C)C[C]=O; 3.700
C-C: CC(=O)CN(C)[C]=O + methyl radical, [CH3]; 3.804
C-N: CC(=O)C[N]C(C)=O + methyl radical, [CH3]; 3.863
C-N: C[N]CC(C)=O + acetyl radical, C[C]=O; 3.968
C-H: [CH2]N(CC(C)=O)C(C)=O + hydrogen atom, [H]; 4.032
C-H: [CH2]C(=O)CN(C)C(C)=O + hydrogen atom, [H]; 4.199
C-H: [CH2]C(=O)N(C)CC(C)=O + hydrogen atom, [H]; 4.298

CN(C)CC(C)(C)F

C-N: methyl radical, [CH3] + C[N]CC(C)(C)F; 3.323
C-N: C[N]C + [CH2]C(C)(C)F; 3.461
C-C: [CH2]N(C)C + C[C](C)F; 3.505
C-C: C[C](F)CN(C)C + methyl radical, [CH3]; 3.915
C-H: CN(C)[CH]C(C)(C)F + hydrogen atom, [H]; 3.990
C-H: [CH2]N(C)CC(C)(C)F + hydrogen atom, [H]; 3.993
C-H: [CH2]C(C)(F)CN(C)C + hydrogen atom, [H]; 4.473
C-F: C[C](C)CN(C)C + fluorine atom, [F]; 4.986

OCCC(CO)CO

C-C: OC[CH]CCO + [CH2]O; 3.667
C-C: [CH2]O + [CH2]C(CO)CO; 3.736
C-C: [CH2]CO + OC[CH]CO; 3.890
C-H: O[CH]CC(CO)CO + hydrogen atom, [H]; 4.049
C-H: O[CH]C(CO)CCO + hydrogen atom, [H]; 4.049
C-O: [CH2]C(CO)CCO + hydroxyl radical, [OH]; 4.067
C-O: hydroxyl radical, [OH] + [CH2]CC(CO)CO; 4.074
C-H: OCC[C](CO)CO + hydrogen atom, [H]; 4.131
C-H: OC[CH]C(CO)CO + hydrogen atom, [H]; 4.284
O-H: [O]CC(CO)CCO + hydrogen atom, [H]; 4.503
O-H: [O]CCC(CO)CO + hydrogen atom, [H]; 4.537

Fc1ccc(Br)[nH]1

N-H: FC1=CC=C(Br)[N]1 + hydrogen atom, [H]; 3.547
C-Br: Fc1cc[c][nH]1 + bromine atom, [Br]; 3.761
C-H: Fc1c[c]c(Br)[nH]1 + hydrogen atom, [H]; 5.232
C-H: Fc1[c]cc(Br)[nH]1 + hydrogen atom, [H]; 5.259
C-F: fluorine atom, [F] + Brc1cc[c][nH]1; 5.570

C=C(C)CC(=O)C1CC1

C-C: [CH2]C(=C)C + O=[C]C1CC1; 3.096
C-H: C=C(C)[CH]C(=O)C1CC1 + hydrogen atom, [H]; 3.641
C-H: [CH2]C(=C)CC(=O)C1CC1 + hydrogen atom, [H]; 3.855
C-C: C=[C]C + [CH2]C(=O)C1CC1; 4.023
C-C: C=C(C)C[C]=O + [CH]1CC1; 4.149
C-C: C=[C]CC(=O)C1CC1 + methyl radical, [CH3]; 4.333
C-H: C=C(C)CC(=O)[C]1CC1 + hydrogen atom, [H]; 4.574
C-H: C=C(C)CC(=O)C1[CH]C1 + hydrogen atom, [H]; 4.746
C-H: [CH]=C(C)CC(=O)C1CC1 + hydrogen atom, [H]; 4.863